Conformers (calculated, isolated molecules, atoms numbered as in the SMILES, hydrogens last, machine-learned potential, ±0.4 kJ/mol)

O=C(O)N1[C@H](C(F)F)N[C@H]2OCCC[C@@]23CCC[C@@H]13

conformer: shape | ΔE (kJ/mol)
- 1: O1-C2-O3-H20 0°; O1-C2-N4-C5 -4°; N4-C5-C6-F7 -174°; N9 on C10 equatorial; C16 on C15 axial; C19 on C15 equatorial | 0.00
- 2: O1-C2-O3-H20 1°; O1-C2-N4-C5 163°; N4-C5-C6-F7 -169°; N9 on C10 equatorial; C16 on C15 axial; C19 on C15 equatorial | 3.18
- 3: O1-C2-O3-H20 1°; O1-C2-N4-C5 155°; N4-C5-C6-F7 -55°; N9 on C10 equatorial; C16 on C15 axial; C19 on C15 equatorial | 6.73
- 4: O1-C2-O3-H20 -4°; O1-C2-N4-C5 151°; N4-C5-C6-F7 -178°; N9 on C10 equatorial; C16 on C15 axial; C19 on C15 equatorial | 9.18

O=C(O)N1[C@H](Sc2cnns2)CCC[C@@]1(CCO)C(=O)O

- 1: O1-C2-O3-H22 1°; O1-C2-N4-C5 167°; N4-C5-S6-C7 162°; C5-S6-C7-C8 123°; C14-C15-C16-C17 -176° | 0.00
- 2: O1-C2-O3-H22 2°; O1-C2-N4-C5 -169°; N4-C5-S6-C7 168°; C5-S6-C7-C8 -75°; C14-C15-C16-C17 -79° | 4.79
- 3: O1-C2-O3-H22 -1°; O1-C2-N4-C5 8°; N4-C5-S6-C7 164°; C5-S6-C7-C8 -68°; C14-C15-C16-C17 -77° | 12.90
- 4: O1-C2-O3-H22 1°; O1-C2-N4-C5 -165°; N4-C5-S6-C7 169°; C5-S6-C7-C8 119°; C14-C15-C16-C17 177° | 14.22
- 5: O1-C2-O3-H22 0°; O1-C2-N4-C5 7°; N4-C5-S6-C7 150°; C5-S6-C7-C8 -64°; C14-C15-C16-C17 46° | 14.69

O=C(O)N1[C@H]2CC[C@H]3CN[C@H](S)C[C@H]3S[C@H]2O[C@]1(NO)B(O)O

- 1: O1-C2-O3-H24 0°; O1-C2-N4-C5 176°; N10-C11-S12-H35 55°; O17-C18-N19-O20 -78°; C18-N19-O20-H41 105°; C7 on C8 equatorial; S12 on C11 equatorial; S15 on C14 axial; hydrogen bond O23-H···O20 1.91 Å | 0.00
- 2: O1-C2-O3-H24 0°; O1-C2-N4-C5 -178°; N10-C11-S12-H35 -73°; O17-C18-N19-O20 -77°; C18-N19-O20-H41 104°; C7 on C8 axial; S12 on C11 axial; S15 on C14 equatorial; hydrogen bond O23-H···O20 1.91 Å | 7.58
- 3: O1-C2-O3-H24 1°; O1-C2-N4-C5 -16°; N10-C11-S12-H35 167°; O17-C18-N19-O20 -68°; C18-N19-O20-H41 107°; C7 on C8 axial; S12 on C11 axial; S15 on C14 equatorial; hydrogen bond O23-H···O17 2.25 Å | 21.36
- 4: O1-C2-O3-H24 -1°; O1-C2-N4-C5 165°; N10-C11-S12-H35 164°; O17-C18-N19-O20 59°; C18-N19-O20-H41 118°; C7 on C8 axial; S12 on C11 axial; S15 on C14 equatorial | 22.46
- 5: O1-C2-O3-H24 -173°; O1-C2-N4-C5 0°; N10-C11-S12-H35 -84°; O17-C18-N19-O20 46°; C18-N19-O20-H41 105°; C7 on C8 equatorial; S12 on C11 equatorial; S15 on C14 axial | 26.56

O=C(O)N1[C@H]2CC[C@H]3CN[C@H](S)C[C@H]3S[C@H]2O[C@@]1(NO)B(O)O

- 1: O1-C2-O3-H24 1°; O1-C2-N4-C5 171°; N10-C11-S12-H35 56°; O17-C18-N19-O20 83°; C18-N19-O20-H41 72°; C7 on C8 equatorial; S12 on C11 equatorial; S15 on C14 axial; hydrogen bond O22-H···O1 1.84 Å; hydrogen bond O23-H···O17 2.20 Å | 0.00
- 2: O1-C2-O3-H24 -2°; O1-C2-N4-C5 -12°; N10-C11-S12-H35 52°; O17-C18-N19-O20 81°; C18-N19-O20-H41 -106°; C7 on C8 axial; S12 on C11 axial; S15 on C14 equatorial; hydrogen bond O23-H···O17 2.11 Å | 9.30
- 3: O1-C2-O3-H24 2°; O1-C2-N4-C5 -174°; N10-C11-S12-H35 180°; O17-C18-N19-O20 -54°; C18-N19-O20-H41 -124°; hydrogen bond O22-H···O1 1.88 Å; hydrogen bond O23-H···O17 2.14 Å | 17.36
- 4: O1-C2-O3-H24 -1°; O1-C2-N4-C5 -10°; N10-C11-S12-H35 51°; O17-C18-N19-O20 68°; C18-N19-O20-H41 -104°; C7 on C8 axial; S12 on C11 axial; S15 on C14 equatorial | 35.13
- 5: O1-C2-O3-H24 -1°; O1-C2-N4-C5 -9°; N10-C11-S12-H35 -161°; O17-C18-N19-O20 68°; C18-N19-O20-H41 -104°; C7 on C8 axial; S12 on C11 axial; S15 on C14 equatorial | 39.34

O=C(O)N1[C@H]2CC[C@H]3CN[C@H](S)C[C@H]3S[C@@H]2O[C@@]1(NO)B(O)O

- 1: O1-C2-O3-H24 1°; O1-C2-N4-C5 174°; N10-C11-S12-H35 -84°; O17-C18-N19-O20 -46°; C18-N19-O20-H41 52°; C7 on C8 equatorial; S12 on C11 equatorial; S15 on C14 axial; hydrogen bond O22-H···O1 1.80 Å; hydrogen bond O23-H···O17 2.15 Å | 0.00
- 2: O1-C2-O3-H24 1°; O1-C2-N4-C5 175°; N10-C11-S12-H35 -69°; O17-C18-N19-O20 -68°; C18-N19-O20-H41 102°; hydrogen bond O22-H···O1 1.84 Å | 3.05
- 3: O1-C2-O3-H24 0°; O1-C2-N4-C5 176°; N10-C11-S12-H35 57°; O17-C18-N19-O20 -49°; C18-N19-O20-H41 51°; C7 on C8 equatorial; S12 on C11 equatorial; S15 on C14 axial; hydrogen bond O23-H···O1 1.76 Å | 5.55
- 4: O1-C2-O3-H24 1°; O1-C2-N4-C5 -177°; N10-C11-S12-H35 56°; O17-C18-N19-O20 73°; C18-N19-O20-H41 -99°; C7 on C8 equatorial; S12 on C11 equatorial; S15 on C14 axial; hydrogen bond N19-H···O1 2.21 Å; hydrogen bond O22-H···O20 1.92 Å | 10.53
- 5: O1-C2-O3-H24 2°; O1-C2-N4-C5 9°; N10-C11-S12-H35 -163°; O17-C18-N19-O20 59°; C18-N19-O20-H41 -53°; C7 on C8 axial; S12 on C11 axial; S15 on C14 equatorial; hydrogen bond O22-H···O20 2.03 Å | 24.93

O=C(O)N1C[C@H](Cl)[C@H](O[C@H]2CNCN2)[C@H](OC(F)(F)F)C1

- 1: O1-C2-O3-H22 -1°; O1-C2-N4-C5 -167°; C6-C8-O9-C10 134°; C8-O9-C10-C11 165°; C8-C15-O16-C17 105° | 0.00
- 2: O1-C2-O3-H22 1°; O1-C2-N4-C5 10°; C6-C8-O9-C10 139°; C8-O9-C10-C11 175°; C8-C15-O16-C17 139° | 12.46
- 3: O1-C2-O3-H22 -1°; O1-C2-N4-C5 -165°; C6-C8-O9-C10 135°; C8-O9-C10-C11 134°; C8-C15-O16-C17 103° | 13.61
- 4: O1-C2-O3-H22 -1°; O1-C2-N4-C5 -166°; C6-C8-O9-C10 132°; C8-O9-C10-C11 -51°; C8-C15-O16-C17 132°; hydrogen bond N14-H···O16 2.30 Å | 14.87
- 5: O1-C2-O3-H22 1°; O1-C2-N4-C5 -6°; C6-C8-O9-C10 67°; C8-O9-C10-C11 153°; C8-C15-O16-C17 134° | 20.44